Calculated conformers (gas phase, atoms numbered as in the SMILES, hydrogens last, ±0.4 kJ/mol)

**CN(C)COCOC[N+](=O)[O-]**

conformer: shape, ΔE (kJ/mol)
- 1: C1-N2-C4-O5 -67°; N2-C4-O5-C6 -173°; C4-O5-C6-O7 -80°; O5-C6-O7-C8 -61°; C6-O7-C8-N9 88°, 0.0
- 2: C1-N2-C4-O5 -65°; N2-C4-O5-C6 172°; C4-O5-C6-O7 -73°; O5-C6-O7-C8 -64°; C6-O7-C8-N9 -83°, 2.2
- 3: C1-N2-C4-O5 -64°; N2-C4-O5-C6 168°; C4-O5-C6-O7 70°; O5-C6-O7-C8 64°; C6-O7-C8-N9 82°, 2.2
- 4: C1-N2-C4-O5 -166°; N2-C4-O5-C6 72°; C4-O5-C6-O7 79°; O5-C6-O7-C8 61°; C6-O7-C8-N9 -91°, 2.5

**c1n[nH]cc1OCC1CCCCCC1**

- 1: C4-C5-O6-C7 -1°; C5-O6-C7-C8 -179°; O6-C7-C8-C9 -168°, 0.0
- 2: C4-C5-O6-C7 179°; C5-O6-C7-C8 178°; O6-C7-C8-C9 -56°, 3.5
- 3: C4-C5-O6-C7 -180°; C5-O6-C7-C8 -180°; O6-C7-C8-C9 69°, 3.6
- 4: C4-C5-O6-C7 -7°; C5-O6-C7-C8 -76°; O6-C7-C8-C9 -52°, 4.9
- 5: C4-C5-O6-C7 -178°; C5-O6-C7-C8 78°; O6-C7-C8-C9 -172°, 5.0

**N#C[C@H](O)Cc1ccccc1**

- 1: C2-C3-O4-H13 -69°; C2-C3-C5-C6 67°; C3-C5-C6-C7 -87°, 0.0
- 2: C2-C3-O4-H13 56°; C2-C3-C5-C6 -65°; C3-C5-C6-C7 -88°, 5.2
- 3: C2-C3-O4-H13 -175°; C2-C3-C5-C6 -179°; C3-C5-C6-C7 -94°, 5.5
- 4: C2-C3-O4-H13 64°; C2-C3-C5-C6 -172°; C3-C5-C6-C7 -86°, 7.1
- 5: C2-C3-O4-H13 53°; C2-C3-C5-C6 59°; C3-C5-C6-C7 -93°, 8.0

**O=C(O)N1CCC(c2ccccc2)CC1**

- 1: O1-C2-O3-H16 0°; O1-C2-N4-C5 -176°; C6-C7-C8-C9 -118°, 0.0
- 2: O1-C2-O3-H16 1°; O1-C2-N4-C5 6°; C6-C7-C8-C9 128°, 21.0
- 3: O1-C2-O3-H16 -1°; O1-C2-N4-C5 -179°; C6-C7-C8-C9 -121°, 21.9
- 4: O1-C2-O3-H16 -166°; O1-C2-N4-C5 -149°; C6-C7-C8-C9 -115°, 31.8

**C=C(CO/C=C/S)SC**

- 1: C1-C2-C3-O4 10°; C2-C3-O4-C5 -179°; C3-O4-C5-C6 0°; C5-C6-S7-H16 -113°; C1-C2-S8-C9 -113°, 0.0
- 2: C1-C2-C3-O4 137°; C2-C3-O4-C5 -72°; C3-O4-C5-C6 -1°; C5-C6-S7-H16 -1°; C1-C2-S8-C9 142°, 6.7
- 3: C1-C2-C3-O4 9°; C2-C3-O4-C5 179°; C3-O4-C5-C6 1°; C5-C6-S7-H16 0°; C1-C2-S8-C9 -113°, 8.1
- 4: C1-C2-C3-O4 104°; C2-C3-O4-C5 178°; C3-O4-C5-C6 1°; C5-C6-S7-H16 -1°; C1-C2-S8-C9 -147°, 8.3

19
C=C(CO/C=C/S)SC conformer 1, 0.0 kJ/mol
C -1.233 1.888 1.316
C -0.903 1.319 0.157
C 0.194 0.310 0.002
O 0.656 -0.099 1.277
C 1.657 -1.003 1.282
C 2.259 -1.557 0.222
S 3.446 -2.833 0.487
S -1.669 1.823 -1.356
C -2.598 0.330 -1.775
H -2.022 2.624 1.357
H -0.711 1.626 2.224
H 1.015 0.754 -0.570
H -0.163 -0.562 -0.554
H 1.944 -1.266 2.291
H 1.987 -1.321 -0.796
H 4.531 -2.165 0.076
H -3.129 0.554 -2.697
H -1.944 -0.520 -1.949
H -3.317 0.100 -0.993

19
C=C(CO/C=C/S)SC conformer 2, 6.7 kJ/mol
C 1.080 -0.273 -2.049
C 0.492 -0.643 -0.907
C 1.041 -0.212 0.430
O 0.058 0.208 1.357
C -0.550 1.403 1.122
C -0.314 2.253 0.121
S -1.132 3.795 -0.096
S -0.975 -1.609 -0.950
C -0.727 -2.716 0.454
H 1.908 0.425 -2.039
H 0.744 -0.648 -3.005
H 1.530 -1.056 0.915
H 1.787 0.573 0.279
H -1.285 1.606 1.889
H 0.397 2.044 -0.662
H -1.940 3.697 0.965
H -1.603 -3.360 0.479
H -0.670 -2.156 1.383
H 0.159 -3.330 0.315

19
C=C(CO/C=C/S)SC conformer 3, 8.1 kJ/mol
C -0.384 -2.212 1.270
C 0.345 -1.110 1.103
C 0.314 -0.265 -0.135
O -0.736 -0.687 -0.980
C -0.887 0.018 -2.131
C -0.140 1.043 -2.552
S -0.397 1.925 -4.052
S 1.539 -0.620 2.312
C 0.785 0.901 2.934
H -0.304 -2.788 2.180
H -1.058 -2.546 0.494
H 0.174 0.788 0.129
H 1.275 -0.351 -0.653
H -1.724 -0.359 -2.702
H 0.699 1.418 -1.987
H -1.458 1.225 -4.468
H 1.442 1.263 3.722
H -0.196 0.692 3.352
H 0.712 1.664 2.164

19
C=C(CO/C=C/S)SC conformer 4, 8.3 kJ/mol
C 0.933 2.719 -0.751
C 0.893 1.626 0.018
C -0.325 0.756 0.057
O -0.070 -0.412 -0.713
C -1.069 -1.331 -0.735
C -2.256 -1.246 -0.128
S -3.513 -2.475 -0.200
S 2.226 1.288 1.118
C 2.284 -0.515 1.136
H 1.812 3.346 -0.798
H 0.070 3.005 -1.336
H -0.567 0.471 1.085
H -1.178 1.292 -0.369
H -0.788 -2.187 -1.334
H -2.543 -0.393 0.467
H -2.858 -3.326 -0.998
H 3.091 -0.769 1.820
H 2.501 -0.908 0.149
H 1.357 -0.941 1.510

**C/C=C/n1cc2ncc(S(C)(=O)=O)cc2c1N**

- 1: C2-C3-N4-C5 -19°; C8-C9-S10-C11 -77°; C15-C16-N17-H29 -26°, 0.0
- 2: C2-C3-N4-C5 -15°; C8-C9-S10-C11 77°; C15-C16-N17-H29 -35°, 0.1
- 3: C2-C3-N4-C5 148°; C8-C9-S10-C11 -77°; C15-C16-N17-H29 143°, 6.1
- 4: C2-C3-N4-C5 149°; C8-C9-S10-C11 77°; C15-C16-N17-H29 141°, 7.0